Isomers (computed, isolated molecules, 298.15 K)

C7H16OS (±1.7 kJ/mol)

isomer: relative enthalpy (kJ/mol)
CC(C)(C)C[C@@H](S)CO: 0.0
CC(C)CCC[S@@](C)=O: 59.4
COCCCCCSC: 67.8

C7H11FO3 (±0.9 kJ/mol)

COC(=O)[C@@H]1CC[C@@H](F)OC1: 0.0
COC(=O)[C@@H]1CC[C@H](F)OC1: 1.8

C13H14N6O5 (±4 kJ/mol)

O=C(O)Cc1nc(CO)nc(/N=N/c2cnc[nH]2)c1C(=O)CCO: 0.0
COC(=O)c1cccnc1OC(=O)c1nnnc(N)c1OCCN: 108.0

C10H10O2 (±0.9 kJ/mol)

O=CC/C(O)=C/c1ccccc1: 0.0
O=CC/C(O)=C\c1ccccc1: 7.2

C12H8F2 (±3 kJ/mol)

Fc1ccc(-c2ccc(F)cc2)cc1: 0.0
Fc1cccc(F)c1-c1ccccc1: 11.3

C10H12O2S (±2 kJ/mol)

CCCOC(=O)c1cccc(S)c1: 0.0
O=C(Cc1ccccc1)C[C@@H](O)S: 44.5
CC(=O)c1cccc(C[S@@](C)=O)c1: 87.9
CC(=O)Cc1cccc([S@@](C)=O)c1: 105.8
O=C(Cc1ccco1)SCC1CC1: 173.1

C11H20N2O2 (±1 kJ/mol)

O=C(NC1CCC1)[C@@H]1CCCC[C@@H]1NO: 0.0
O=C(NC1CCC1)[C@@H]1CCCC[C@H]1NO: 0.8

C9H18O3S (±1 kJ/mol)

C[C@@H](CS(C)(=O)=O)[C@@H]1CCCCO1: 0.0
C[C@@H](CS(C)(=O)=O)[C@H]1CCCCO1: 0.8